Reaction enthalpies from bond strengths (computed, isolated molecules, 298.15 K, bond dissociation enthalpies in kJ/mol, machine-learned potential, ±2 kJ/mol)

C=C(COC=CCF)P(C)C + ammonia, N -> C=C(CN)P(C)C + OC=CCF; broken C-O in C=C(COC=CCF)P(C)C 214.3, N-H in ammonia, N 448.6; formed C-N in C=C(CN)P(C)C 302.3, O-H in OC=CCF 354.7; ΔH 662.9 - 657.0 = 5.9 kJ/mol